**Computed isomers (gas phase, 298.15 K)**

C6H10OS2 (±0.8 kJ/mol):

isomer	relative enthalpy (kJ/mol)
C=C(CO/C=C/S)SC	6.6
C=C(CO/C=C\S)SC	0.0

C12H16N2 (±1 kJ/mol):

isomer	relative enthalpy (kJ/mol)
C=C[C@H](N/C=C\C)c1ccc(N)cc1	0.4
C=C[C@H](N/C=C/C)c1ccc(N)cc1	0.0

C10H18N2O (±1 kJ/mol):

isomer	relative enthalpy (kJ/mol)
C=C[C@H](N/C=C/C(N)=O)C(C)(C)C	21.3
C=C[C@H](N/C=C\C(N)=O)C(C)(C)C	0.0

C11H12O4 (±3 kJ/mol):

isomer	relative enthalpy (kJ/mol)
COCC(=O)CC(=O)Oc1ccccc1	37.7
O=C[C@H](O)C(=O)OCCc1ccccc1	0.9
O=CCOC(=O)[C@H](O)Cc1ccccc1	0.0

C14H21N (±1 kJ/mol):

isomer	relative enthalpy (kJ/mol)
CN(C)[C@H]1CC[C@H](Cc2ccccc2)C1	0.7
CN(C)[C@H]1CC[C@@H](Cc2ccccc2)C1	0.0

C13H12N2O3 (±1.2 kJ/mol):

isomer	relative enthalpy (kJ/mol)
C[C@](C=O)(c1ccccc1)c1cnoc1/C=N\O	12.2
C[C@](C=O)(c1ccccc1)c1cnoc1/C=N/O	0.0

C6H7N3O3 (±2 kJ/mol):

isomer	relative enthalpy (kJ/mol)
COC(=O)c1nc(C(N)=O)c[nH]1	30.7
COC(=O)c1c[nH]c(C(N)=O)n1	25.8
CC(=O)Oc1nc(C(N)=O)c[nH]1	24.6
CC(=O)Nc1c[nH]c(C(=O)O)n1	0.0

C8H11NO2 (±0.9 kJ/mol):

isomer	relative enthalpy (kJ/mol)
N#C[C@H]1C[C@@H](CO)CCC1=O	3.9
N#C[C@H]1C[C@H](CO)CCC1=O	0.0